Computed enthalpies of isomers (isolated molecules, 298.15 K):

**C11H16ClNSi (±1 kJ/mol)**

isomer: enthalpy above the lowest of these (kJ/mol)
- C[Si](C)(C)[N@@]1C[C@H]1c1ccc(Cl)cc1: 0
- C[Si](C)(C)[N@@]1C[C@@H]1c1ccc(Cl)cc1: 0

**C3H7BO5 (±1.7 kJ/mol)**

- O=C(CO)[C@@H](O)B(O)O: 84
- O=C(O)[C@@H](O)CB(O)O: 0

**C6H9F3 (±0.8 kJ/mol)**

- CC(C)/C=C/C(F)(F)F: 0
- CC(C)/C=C\C(F)(F)F: 9

**C16H25BN2O3 (±1.3 kJ/mol)**

- CN(C)[C@@]12CCC[C@H]1CCC[C@]2(B(O)O)C(=O)c1cc[nH]c1: 26
- CN(C)[C@@]12CCC[C@H]1CCC[C@@]2(B(O)O)C(=O)c1cc[nH]c1: 28
- CN(C)[C@@]12CCC[C@@H]1CCC[C@]2(B(O)O)C(=O)c1cc[nH]c1: 0
- CN(C)[C@@]12CCC[C@@H]1CCC[C@@]2(B(O)O)C(=O)c1cc[nH]c1: 3